Conformers (calculated, isolated molecules, atoms numbered as in the SMILES, hydrogens last, ±0.004 eV):

O=C(Cc1cnccn1)[C@H]1OCCCS1

conformer	shape	energy above the lowest (eV)
1	O1-C2-C3-C4 97°; C2-C3-C4-C5 -95°; O1-C2-C10-O11 -29°; C2 on C10 axial	0.000
2	O1-C2-C3-C4 -132°; C2-C3-C4-C5 -139°; O1-C2-C10-O11 -152°; C2 on C10 equatorial	0.010
3	O1-C2-C3-C4 1°; C2-C3-C4-C5 70°; O1-C2-C10-O11 149°; C2 on C10 equatorial	0.021
4	O1-C2-C3-C4 8°; C2-C3-C4-C5 -69°; O1-C2-C10-O11 150°; C2 on C10 equatorial	0.026
5	O1-C2-C3-C4 -20°; C2-C3-C4-C5 67°; O1-C2-C10-O11 -32°; C2 on C10 axial	0.045

C[Si](C)(C)[C@H](N)n1ncc(F)n1

conformer	shape	energy above the lowest (eV)
1	C1-Si2-C5-N6 -75°; Si2-C5-N6-H23 -63°; Si2-C5-N7-N8 -117°	0.000
2	C1-Si2-C5-N6 164°; Si2-C5-N6-H23 -63°; Si2-C5-N7-N8 65°	0.015
3	C1-Si2-C5-N6 44°; Si2-C5-N6-H23 132°; Si2-C5-N7-N8 -140°	0.163

COc1ncc(/C=C/c2nnn[nH]2)[nH]1

conformer	shape	energy above the lowest (eV)
1	C1-O2-C3-N4 0°; C5-C6-C7-C8 -180°; C7-C8-C9-N10 0°	0.000
2	C1-O2-C3-N4 0°; C5-C6-C7-C8 -178°; C7-C8-C9-N10 -175°	0.003
3	C1-O2-C3-N4 0°; C5-C6-C7-C8 1°; C7-C8-C9-N10 0°	0.048
4	C1-O2-C3-N4 0°; C5-C6-C7-C8 -14°; C7-C8-C9-N10 170°	0.116
5	C1-O2-C3-N4 180°; C5-C6-C7-C8 0°; C7-C8-C9-N10 0°	0.290

COc1ncc(/C=C\c2nnn[nH]2)[nH]1

conformer	shape	energy above the lowest (eV)
1	C1-O2-C3-N4 0°; C5-C6-C7-C8 180°; C7-C8-C9-N10 0°; hydrogen bond N14-H···N10 1.88 Å	0.000
2	C1-O2-C3-N4 180°; C5-C6-C7-C8 180°; C7-C8-C9-N10 0°; hydrogen bond N14-H···N10 1.83 Å	0.136

C1C[C@H]2CCONC[C@H]2C1

conformer	shape	energy above the lowest (eV)
1	differs in other angles	0.000
2	differs in other angles	0.004
3	differs in other angles	0.154
4	differs in other angles	0.203

C1C[C@H]2CCONC[C@@H]2C1

conformer	shape	energy above the lowest (eV)
1	differs in other angles	0.000
2	differs in other angles	0.052
3	differs in other angles	0.239
4	differs in other angles	0.288